Conformers, computed (gas phase, atoms numbered as in the SMILES, hydrogens last, ±0.004 eV)

**C#CNC(=O)C[P@@](C)[C@@]1(O)c2cnccc2C[C@]1(N)C(F)F**

conformer,shape,energy above the lowest (eV)
1,C2-N3-C4-O5 178°; N3-C4-C6-P7 107°; C4-C6-P7-C8 -37°; C6-P7-C9-O10 -71°; P7-C9-O10-H30 61°; hydrogen bond O10-H···O5 1.83 Å,0.000
2,C2-N3-C4-O5 0°; N3-C4-C6-P7 120°; C4-C6-P7-C8 -36°; C6-P7-C9-O10 -76°; P7-C9-O10-H30 58°; hydrogen bond O10-H···O5 1.81 Å,0.013
3,C2-N3-C4-O5 -6°; N3-C4-C6-P7 -13°; C4-C6-P7-C8 174°; C6-P7-C9-O10 -158°; P7-C9-O10-H30 157°; hydrogen bond N3-H···N19 2.02 Å,0.041
4,C2-N3-C4-O5 -180°; N3-C4-C6-P7 156°; C4-C6-P7-C8 -179°; C6-P7-C9-O10 -150°; P7-C9-O10-H30 -179°; hydrogen bond N19-H···O5 2.14 Å,0.050
5,C2-N3-C4-O5 0°; N3-C4-C6-P7 44°; C4-C6-P7-C8 143°; C6-P7-C9-O10 -167°; P7-C9-O10-H30 63°; hydrogen bond N3-H···N19 1.92 Å,0.128

**C#CNC(=O)C[P@@](C)[C@]1(O)c2cnccc2C[C@]1(N)C(F)F**

conformer,shape,energy above the lowest (eV)
1,C2-N3-C4-O5 -177°; N3-C4-C6-P7 -84°; C4-C6-P7-C8 154°; C6-P7-C9-O10 -52°; P7-C9-O10-H30 104°; hydrogen bond O10-H···N19 1.91 Å; hydrogen bond N19-H···O5 2.02 Å,0.000
2,C2-N3-C4-O5 -180°; N3-C4-C6-P7 173°; C4-C6-P7-C8 75°; C6-P7-C9-O10 -35°; P7-C9-O10-H30 -173°,0.036
3,C2-N3-C4-O5 -5°; N3-C4-C6-P7 -93°; C4-C6-P7-C8 -52°; C6-P7-C9-O10 37°; P7-C9-O10-H30 93°; hydrogen bond N3-H···O10 2.00 Å; hydrogen bond O10-H···N19 1.88 Å,0.049
4,C2-N3-C4-O5 -1°; N3-C4-C6-P7 -117°; C4-C6-P7-C8 55°; C6-P7-C9-O10 -39°; P7-C9-O10-H30 -175°,0.101
5,C2-N3-C4-O5 177°; N3-C4-C6-P7 95°; C4-C6-P7-C8 84°; C6-P7-C9-O10 -178°; P7-C9-O10-H30 105°; hydrogen bond O10-H···N19 1.95 Å,0.160

**C#CNC(=O)OB(O)[C@@]1(C#Cc2ccccn2)CCOC1**

conformer,shape,energy above the lowest (eV)
1,C2-N3-C4-O5 1°; N3-C4-O6-B7 170°; C4-O6-B7-O8 7°; O6-B7-O8-H24 0°; O6-B7-C9-C10 6°; hydrogen bond N3-H···N17 2.04 Å; hydrogen bond O8-H···O5 1.99 Å,0.000
2,C2-N3-C4-O5 179°; N3-C4-O6-B7 180°; C4-O6-B7-O8 0°; O6-B7-O8-H24 0°; O6-B7-C9-C10 15°; hydrogen bond O8-H···O5 1.89 Å,0.122
3,C2-N3-C4-O5 179°; N3-C4-O6-B7 179°; C4-O6-B7-O8 0°; O6-B7-O8-H24 0°; O6-B7-C9-C10 -12°; hydrogen bond O8-H···O5 1.87 Å,0.152
4,C2-N3-C4-O5 180°; N3-C4-O6-B7 178°; C4-O6-B7-O8 2°; O6-B7-O8-H24 -1°; O6-B7-C9-C10 46°; hydrogen bond O8-H···O5 1.88 Å,0.160
5,C2-N3-C4-O5 1°; N3-C4-O6-B7 -148°; C4-O6-B7-O8 -157°; O6-B7-O8-H24 -175°; O6-B7-C9-C10 36°,0.320

**C#CNC(=O)c1cc(O)cc(NC(=O)C/C=N/O)c1**

conformer,shape,energy above the lowest (eV)
1,C2-N3-C4-O5 160°; N3-C4-C6-C7 -35°; C7-C8-O9-H23 -179°; C10-C11-N12-C13 4°; C11-N12-C13-O14 -1°,0.000
2,C2-N3-C4-O5 0°; N3-C4-C6-C7 -162°; C7-C8-O9-H23 -1°; C10-C11-N12-C13 172°; C11-N12-C13-O14 1°,0.006
3,C2-N3-C4-O5 -160°; N3-C4-C6-C7 33°; C7-C8-O9-H23 179°; C10-C11-N12-C13 -2°; C11-N12-C13-O14 -1°; hydrogen bond N12-H···N17 1.91 Å,0.007
4,C2-N3-C4-O5 0°; N3-C4-C6-C7 -155°; C7-C8-O9-H23 -1°; C10-C11-N12-C13 1°; C11-N12-C13-O14 2°,0.017
5,C2-N3-C4-O5 160°; N3-C4-C6-C7 152°; C7-C8-O9-H23 1°; C10-C11-N12-C13 0°; C11-N12-C13-O14 0°,0.022

**C#CNC(=O)c1cc(O)cc(NC(=O)C/C=N\O)c1**

conformer,shape,energy above the lowest (eV)
1,C2-N3-C4-O5 -160°; N3-C4-C6-C7 35°; C7-C8-O9-H23 179°; C10-C11-N12-C13 2°; C11-N12-C13-O14 -2°; hydrogen bond N12-H···O18 2.03 Å,0.000
2,C2-N3-C4-O5 160°; N3-C4-C6-C7 -34°; C7-C8-O9-H23 -180°; C10-C11-N12-C13 6°; C11-N12-C13-O14 -2°; hydrogen bond N12-H···O18 2.02 Å,0.000
3,C2-N3-C4-O5 0°; N3-C4-C6-C7 -161°; C7-C8-O9-H23 -179°; C10-C11-N12-C13 179°; C11-N12-C13-O14 -1°; hydrogen bond N12-H···O18 2.04 Å,0.022
4,C2-N3-C4-O5 1°; N3-C4-C6-C7 -162°; C7-C8-O9-H23 -1°; C10-C11-N12-C13 171°; C11-N12-C13-O14 3°,0.052
5,C2-N3-C4-O5 -1°; N3-C4-C6-C7 33°; C7-C8-O9-H23 1°; C10-C11-N12-C13 -173°; C11-N12-C13-O14 -3°; hydrogen bond N12-H···O18 2.04 Å,0.083

**C#CNC(=O)c1nnno1**

conformer,shape,energy above the lowest (eV)
1,C2-N3-C4-O5 0°; N3-C4-C6-N7 0°,0.000
2,C2-N3-C4-O5 0°; N3-C4-C6-N7 -180°,0.139
3,C2-N3-C4-O5 180°; N3-C4-C6-N7 1°,0.198